Computed conformers (isolated molecules, atoms numbered as in the SMILES, hydrogens last, ±0.004 eV)

O=C(O)c1ncnc(C(=O)C[C@@H]2C[C@@H](F)[C@@H]([N+](=O)[O-])C2)n1:

conformer: shape | energy above the lowest (eV)
- 1: O1-C2-O3-H22 -180°; O1-C2-C4-N5 0°; N7-C8-C9-O10 -180°; C8-C9-C11-C12 179°; C9-C11-C12-C13 65°; hydrogen bond O3-H···N21 2.01 Å | 0.000
- 2: O1-C2-O3-H22 180°; O1-C2-C4-N5 0°; N7-C8-C9-O10 -180°; C8-C9-C11-C12 -178°; C9-C11-C12-C13 58°; hydrogen bond O3-H···N21 2.01 Å | 0.038
- 3: O1-C2-O3-H22 180°; O1-C2-C4-N5 0°; N7-C8-C9-O10 180°; C8-C9-C11-C12 178°; C9-C11-C12-C13 -64°; hydrogen bond O3-H···N21 2.01 Å | 0.047
- 4: O1-C2-O3-H22 -180°; O1-C2-C4-N5 0°; N7-C8-C9-O10 175°; C8-C9-C11-C12 177°; C9-C11-C12-C13 -65°; hydrogen bond O3-H···N21 2.01 Å | 0.047
- 5: O1-C2-O3-H22 0°; O1-C2-C4-N5 -179°; N7-C8-C9-O10 0°; C8-C9-C11-C12 -180°; C9-C11-C12-C13 64° | 0.062

O=C(O)c1ncnc(C(=O)C[C@@H]2C[C@@H](F)[C@H]([N+](=O)[O-])C2)n1:

- 1: O1-C2-O3-H22 -179°; O1-C2-C4-N5 178°; N7-C8-C9-O10 -5°; C8-C9-C11-C12 97°; C9-C11-C12-C13 49°; hydrogen bond O3-H···N5 2.02 Å | 0.000
- 2: O1-C2-O3-H22 -180°; O1-C2-C4-N5 0°; N7-C8-C9-O10 -177°; C8-C9-C11-C12 177°; C9-C11-C12-C13 -68°; hydrogen bond O3-H···N21 2.00 Å | 0.010
- 3: O1-C2-O3-H22 -180°; O1-C2-C4-N5 -1°; N7-C8-C9-O10 -177°; C8-C9-C11-C12 -81°; C9-C11-C12-C13 -63°; hydrogen bond O3-H···N21 2.01 Å | 0.039
- 4: O1-C2-O3-H22 180°; O1-C2-C4-N5 0°; N7-C8-C9-O10 179°; C8-C9-C11-C12 81°; C9-C11-C12-C13 180°; hydrogen bond O3-H···N21 2.01 Å | 0.042
- 5: O1-C2-O3-H22 -180°; O1-C2-C4-N5 180°; N7-C8-C9-O10 5°; C8-C9-C11-C12 79°; C9-C11-C12-C13 180°; hydrogen bond O3-H···N5 2.03 Å | 0.043

O=C(O)c1ncnc(C(=O)C[C@@H]2C[C@H](F)[C@@H]([N+](=O)[O-])C2)n1:

- 1: O1-C2-O3-H22 180°; O1-C2-C4-N5 0°; N7-C8-C9-O10 176°; C8-C9-C11-C12 179°; C9-C11-C12-C13 -70°; hydrogen bond O3-H···N21 2.00 Å | 0.000
- 2: O1-C2-O3-H22 -180°; O1-C2-C4-N5 180°; N7-C8-C9-O10 -3°; C8-C9-C11-C12 178°; C9-C11-C12-C13 -70°; hydrogen bond O3-H···N5 2.02 Å | 0.003
- 3: O1-C2-O3-H22 -180°; O1-C2-C4-N5 179°; N7-C8-C9-O10 9°; C8-C9-C11-C12 72°; C9-C11-C12-C13 179°; hydrogen bond O3-H···N5 2.03 Å | 0.005
- 4: O1-C2-O3-H22 180°; O1-C2-C4-N5 0°; N7-C8-C9-O10 -178°; C8-C9-C11-C12 -178°; C9-C11-C12-C13 -177°; hydrogen bond O3-H···N21 2.01 Å | 0.006
- 5: O1-C2-O3-H22 180°; O1-C2-C4-N5 -180°; N7-C8-C9-O10 7°; C8-C9-C11-C12 -178°; C9-C11-C12-C13 -176°; hydrogen bond O3-H···N5 2.02 Å | 0.010

O=C(O)c1ncnc(C(=O)C[C@H]2C[C@@H](F)[C@@H]([N+](=O)[O-])C2)n1:

- 1: O1-C2-O3-H22 180°; O1-C2-C4-N5 1°; N7-C8-C9-O10 -178°; C8-C9-C11-C12 178°; C9-C11-C12-C13 176°; hydrogen bond O3-H···N21 2.00 Å | 0.000
- 2: O1-C2-O3-H22 180°; O1-C2-C4-N5 -179°; N7-C8-C9-O10 12°; C8-C9-C11-C12 178°; C9-C11-C12-C13 177°; hydrogen bond O3-H···N5 2.02 Å | 0.012
- 3: O1-C2-O3-H22 -180°; O1-C2-C4-N5 179°; N7-C8-C9-O10 -24°; C8-C9-C11-C12 -178°; C9-C11-C12-C13 64°; hydrogen bond O3-H···N5 2.02 Å | 0.032
- 4: O1-C2-O3-H22 -180°; O1-C2-C4-N5 180°; N7-C8-C9-O10 -179°; C8-C9-C11-C12 179°; C9-C11-C12-C13 175°; hydrogen bond O3-H···N5 2.01 Å | 0.053
- 5: O1-C2-O3-H22 180°; O1-C2-C4-N5 -1°; N7-C8-C9-O10 -2°; C8-C9-C11-C12 177°; C9-C11-C12-C13 176°; hydrogen bond O3-H···N21 2.01 Å | 0.067

O=C(O)c1ncnc(C(F)F)n1:

- 1: O1-C2-O3-H13 180°; O1-C2-C4-N5 0°; N7-C8-C9-F10 121°; hydrogen bond O3-H···N12 2.02 Å | 0.000
- 2: O1-C2-O3-H13 -180°; O1-C2-C4-N5 180°; N7-C8-C9-F10 -60°; hydrogen bond O3-H···N5 2.02 Å | 0.004
- 3: O1-C2-O3-H13 180°; O1-C2-C4-N5 -180°; N7-C8-C9-F10 121°; hydrogen bond O3-H···N5 2.01 Å | 0.035
- 4: O1-C2-O3-H13 0°; O1-C2-C4-N5 180°; N7-C8-C9-F10 59° | 0.068
- 5: O1-C2-O3-H13 0°; O1-C2-C4-N5 0°; N7-C8-C9-F10 59° | 0.074

O=C(O)c1ncncc1NS(=O)(=O)C[C@@H]1CCCN1:

- 1: O1-C2-O3-H20 179°; O1-C2-C4-N5 -179°; C8-C9-N10-S11 20°; C9-N10-S11-O12 75°; N10-S11-C14-C15 -79°; hydrogen bond O3-H···N5 1.93 Å; hydrogen bond N10-H···O1 2.02 Å; hydrogen bond N10-H···N19 2.05 Å | 0.000
- 2: O1-C2-O3-H20 -180°; O1-C2-C4-N5 179°; C8-C9-N10-S11 -19°; C9-N10-S11-O12 57°; N10-S11-C14-C15 68°; hydrogen bond O3-H···N5 1.93 Å; hydrogen bond N10-H···O1 2.05 Å; hydrogen bond N10-H···N19 1.95 Å | 0.036
- 3: O1-C2-O3-H20 -180°; O1-C2-C4-N5 178°; C8-C9-N10-S11 22°; C9-N10-S11-O12 12°; N10-S11-C14-C15 68°; hydrogen bond O3-H···N5 1.96 Å; hydrogen bond N10-H···O1 1.86 Å | 0.058
- 4: O1-C2-O3-H20 180°; O1-C2-C4-N5 -179°; C8-C9-N10-S11 21°; C9-N10-S11-O12 -177°; N10-S11-C14-C15 -174°; hydrogen bond O3-H···N5 1.96 Å; hydrogen bond N10-H···O1 1.89 Å | 0.092
- 5: O1-C2-O3-H20 -179°; O1-C2-C4-N5 178°; C8-C9-N10-S11 44°; C9-N10-S11-O12 -20°; N10-S11-C14-C15 -84°; hydrogen bond O3-H···N5 1.96 Å; hydrogen bond N10-H···O1 1.91 Å; hydrogen bond N19-H···O12 2.25 Å | 0.193